# Computed geometry and vibrations (gas phase, Å, at the energy minimum)

## C[S@@](=O)CO/C=C/c1ccc(Cl)cc1, C10H11ClO2S

Harmonic vibrations (cm^-1): 24, 29, 41, 60, 107, 152, 188, 205, 240, 254, 277, 296, 323, 341, 379, 415, 436, 490, 522, 542, 642, 651, 700, 704, 723, 817, 841, 852, 865, 908, 934, 959, 965, 983, 985, 1033, 1050, 1106, 1120, 1126, 1176, 1200, 1226, 1296, 1306, 1325, 1327, 1337, 1344, 1373, 1435, 1453, 1461, 1474, 1532, 1611, 1644, 1712, 3038, 3051, 3126, 3156, 3170, 3172, 3181, 3184, 3202, 3211, 3213
Zero-point energy: 5.159 eV
Entropy at 298.15 K (vibrations below 60 cm^-1 counted as 60): 506.0 J/(mol K)
Rotational constants (GHz): 1.527, 0.181, 0.169

25
C[S@@](=O)CO/C=C/c1ccc(Cl)cc1 C10H11ClO2S
C -0.03 3.65 -1.51
S 0.73 3.73 0.11
O -0.18 3.03 1.05
C 2.11 2.58 -0.26
O 1.73 1.41 -0.93
C 1.02 0.51 -0.17
C 0.57 -0.62 -0.72
C -0.22 -1.61 0.00
C -0.28 -2.92 -0.47
C -1.01 -3.90 0.19
C -1.70 -3.56 1.34
Cl -2.62 -4.77 2.18
C -1.67 -2.27 1.84
C -0.94 -1.30 1.16
H -0.31 2.62 -1.71
H -0.91 4.29 -1.46
H 0.66 4.03 -2.25
H 2.56 2.37 0.71
H 2.81 3.12 -0.90
H 0.85 0.80 0.86
H 0.81 -0.82 -1.76
H 0.26 -3.18 -1.38
H -1.05 -4.91 -0.19
H -2.23 -2.02 2.73
H -0.96 -0.28 1.53

## C[S@@](=O)CO/C=C\c1ccc(Cl)cc1, C10H11ClO2S

Harmonic vibrations (cm^-1): 14, 28, 45, 72, 103, 131, 202, 216, 247, 269, 274, 318, 337, 342, 406, 416, 445, 503, 562, 627, 641, 652, 700, 721, 760, 762, 818, 839, 852, 905, 926, 956, 966, 979, 985, 1027, 1034, 1111, 1122, 1127, 1161, 1204, 1224, 1255, 1307, 1316, 1331, 1341, 1345, 1429, 1443, 1452, 1465, 1478, 1531, 1608, 1642, 1706, 3040, 3047, 3126, 3153, 3166, 3180, 3183, 3204, 3205, 3212, 3240
Zero-point energy: 5.172 eV
Entropy at 298.15 K (vibrations below 60 cm^-1 counted as 60): 501.6 J/(mol K)
Rotational constants (GHz): 1.379, 0.203, 0.191

25
C[S@@](=O)CO/C=C\c1ccc(Cl)cc1 C10H11ClO2S
C -1.38 0.35 2.82
S -3.05 0.05 2.22
O -3.45 1.24 1.43
C -2.61 -1.26 1.03
O -1.49 -0.97 0.24
C -1.68 -0.04 -0.75
C -0.66 0.49 -1.44
C 0.77 0.27 -1.30
C 1.64 1.04 -2.10
C 3.01 0.90 -2.02
C 3.55 -0.02 -1.14
Cl 5.27 -0.21 -1.04
C 2.73 -0.80 -0.34
C 1.35 -0.66 -0.42
H -1.46 1.15 3.54
H -1.00 -0.55 3.29
H -0.76 0.65 1.98
H -3.51 -1.40 0.42
H -2.39 -2.16 1.59
H -2.70 0.25 -0.92
H -0.97 1.20 -2.20
H 1.21 1.76 -2.78
H 3.67 1.50 -2.64
H 3.17 -1.52 0.34
H 0.72 -1.27 0.19

## C[S@@](=O)CO/C=C/c1ccc(N)cc1, C10H13NO2S

Harmonic vibrations (cm^-1): 29, 33, 49, 64, 117, 166, 175, 199, 240, 270, 277, 312, 336, 363, 376, 391, 416, 433, 498, 526, 604, 637, 653, 682, 730, 758, 816, 822, 828, 850, 878, 912, 946, 949, 955, 969, 992, 1029, 1033, 1091, 1104, 1146, 1178, 1200, 1245, 1269, 1308, 1315, 1318, 1336, 1347, 1359, 1364, 1455, 1465, 1470, 1483, 1559, 1626, 1657, 1674, 1695, 3043, 3048, 3128, 3151, 3162, 3169, 3169, 3180, 3185, 3189, 3212, 3566, 3669
Zero-point energy: 5.880 eV
Entropy at 298.15 K (vibrations below 60 cm^-1 counted as 60): 504.6 J/(mol K)
Rotational constants (GHz): 1.775, 0.217, 0.202

27
C[S@@](=O)CO/C=C/c1ccc(N)cc1 C10H13NO2S
C 2.21 -2.18 3.53
S 0.52 -2.21 2.93
O -0.31 -2.90 3.95
C 0.20 -0.44 3.25
O 1.04 0.44 2.55
C 0.73 0.70 1.24
C -0.20 0.11 0.49
C -0.48 0.49 -0.90
C -0.99 -0.46 -1.78
C -1.25 -0.15 -3.11
C -1.00 1.13 -3.60
N -1.19 1.44 -4.95
C -0.50 2.09 -2.72
C -0.25 1.78 -1.39
H 2.78 -1.47 2.95
H 2.61 -3.18 3.42
H 2.19 -1.91 4.59
H 0.37 -0.30 4.31
H -0.85 -0.28 3.01
H 1.37 1.49 0.87
H -0.76 -0.73 0.88
H -1.19 -1.46 -1.43
H -1.64 -0.91 -3.78
H -1.88 0.86 -5.40
H -1.36 2.41 -5.13
H -0.31 3.10 -3.07
H 0.10 2.55 -0.72

## CS/C=C/OCC(F)(F)F, C5H7F3OS

Harmonic vibrations (cm^-1): 35, 45, 94, 100, 130, 168, 192, 257, 298, 362, 376, 409, 538, 546, 565, 698, 731, 796, 874, 912, 960, 976, 996, 1006, 1042, 1205, 1205, 1220, 1281, 1316, 1327, 1350, 1356, 1464, 1475, 1490, 1505, 1655, 3041, 3046, 3098, 3139, 3148, 3180, 3221
Zero-point energy: 3.275 eV
Entropy at 298.15 K (vibrations below 60 cm^-1 counted as 60): 441.7 J/(mol K)
Rotational constants (GHz): 3.209, 0.373, 0.364

17
CS/C=C/OCC(F)(F)F C5H7F3OS
C 1.65 -3.16 -0.09
S 0.12 -2.74 -0.96
C -0.14 -1.12 -0.33
C -0.12 -0.08 -1.18
O -0.40 1.22 -0.88
C -0.74 1.48 0.45
C -1.03 2.96 0.56
F -2.05 3.32 -0.22
F 0.02 3.70 0.23
F -1.36 3.25 1.82
H 1.51 -3.10 0.98
H 1.89 -4.19 -0.36
H 2.46 -2.51 -0.40
H -0.38 -1.01 0.72
H 0.12 -0.19 -2.22
H 0.08 1.25 1.13
H -1.63 0.93 0.75